Electron affinities of radicals, calculated (isolated molecules, 298.15 K, ±0.5 kcal/mol)

| radical | anion | electron affinity (kcal/mol) |
| --- | --- | --- |
| CN(C)c1cc(N[NH])c2c([Si](C)(C)C)nc(CO)cc2c1 | CN(C)c1cc(N[NH-])c2c([Si](C)(C)C)nc(CO)cc2c1 | 33.2 |
| CN(C)c1cc(NN)c2c([Si](C)(C)C)nc(C[O])cc2c1 | CN(C)c1cc(NN)c2c([Si](C)(C)C)nc(C[O-])cc2c1 | 49.2 |
| CSC1CCC[C](C(=O)O)O1 | CSC1CCC[C-](C(=O)O)O1 | 35.5 |
| CSC1CCCC(C([O])=O)O1 | CSC1CCCC(C(=O)[O-])O1 | 87.1 |
| CSc1cccc([N]CC(F)(F)F)c1 | CSc1cccc([N-]CC(F)(F)F)c1 | 52.6 |
| CCC([NH])CC(C)=O | CCC([NH-])CC(C)=O | 30.2 |
| CCC(N)[CH]C(C)=O | CCC(N)[CH-]C(C)=O | 45.3 |
| [CH2]C(=O)CC(N)CC | [CH2-]C(=O)CC(N)CC | 45.6 |
| [C]#CC(N)C(=O)NCC(C)=O | [C-]#CC(N)C(=O)NCC(C)=O | 86.4 |
| C#C[C](N)C(=O)NCC(C)=O | C#C[C-](N)C(=O)NCC(C)=O | 33.4 |
| C#CC([NH])C(=O)NCC(C)=O | C#CC([NH-])C(=O)NCC(C)=O | 48.9 |
| C#CC(N)C(=O)[N]CC(C)=O | C#CC(N)C(=O)[N-]CC(C)=O | 79.4 |
| C#CC(N)C(=O)N[CH]C(C)=O | C#CC(N)C(=O)N[CH-]C(C)=O | 46.5 |
| C#CC(N)C(=O)NCC([CH2])=O | C#CC(N)C(=O)NCC([CH2-])=O | 57.1 |
| [CH2]C(=O)OCCCCCC(F)(F)F | [CH2-]C(=O)OCCCCCC(F)(F)F | 47.1 |